## Computed isomers (isolated molecules, 298.15 K)

### C10H8O (±2 kJ/mol)

isomer: relative enthalpy (kJ/mol)
C#CCc1cccc(C=O)c1: 217
C=Cc1cc2ccccc2o1: 92
C#CCC(=O)c1ccccc1: 206
C#C/C=C/C(=C)c1ccco1: 350
c1ccc(-c2ccoc2)cc1: 91
C=Cc1ccc2ccoc2c1: 108
C#Cc1ccccc1C(C)=O: 194
Oc1cccc2ccccc12: 0
C#C/C=C\C=C\c1ccco1: 332
C#Cc1ccc([C@H]2CO2)cc1: 307
O=CC#CCc1ccccc1: 235
Oc1ccc2ccccc2c1: 1

### C9H9ClS (±0.9 kJ/mol)

SC/C=C\c1ccc(Cl)cc1: 9
SC/C=C/c1ccc(Cl)cc1: 0

### C6H10ClNO (±0.8 kJ/mol)

C=C[C@H](Cl)N/C=C\CO: 0
C=C[C@H](Cl)N/C=C/CO: 0

### C11H11F3O (±1 kJ/mol)

C[C@H](O)/C=C/c1ccc(C(F)(F)F)cc1: 0
C[C@H](O)/C=C\c1ccc(C(F)(F)F)cc1: 10

### C8H8F3NO3 (±1 kJ/mol)

O=C1NC(=O)[C@H](C2CC2)[C@@H]1OC(F)(F)F: 4
O=C1NC(=O)[C@H](C2CC2)[C@H]1OC(F)(F)F: 0

### C7H12BrN5O (±1 kJ/mol)

C[C@H](/C=N\O)[C@@H](C)n1c(N)nnc1Br: 6
C[C@@H](/C=N\O)[C@@H](C)n1c(N)nnc1Br: 2
C[C@@H](/C=N/O)[C@@H](C)n1c(N)nnc1Br: 0
C[C@H](/C=N/O)[C@@H](C)n1c(N)nnc1Br: 5

### C10H8FN (±0.9 kJ/mol)

N#CC/C=C\c1ccc(F)cc1: 8
N#CC/C=C/c1ccc(F)cc1: 0

### C16H20N2O4S2 (±1.4 kJ/mol)

CSc1cscc1OC(=O)[C@]12CCC[C@]1(/C=N\O)CC[C@@H]2/C=N\O: 68
CSc1cscc1OC(=O)[C@]12CCC[C@@]1(/C=N/O)CC[C@H]2/C=N/O: 0
CSc1cscc1OC(=O)[C@]12CCC[C@]1(/C=N/O)CC[C@H]2/C=N/O: 69
CSc1cscc1OC(=O)[C@]12CCC[C@]1(/C=N/O)CC[C@H]2/C=N\O: 64